Calculated isomers of C13H18N2 (gas phase, 298.15 K, machine-learned potential, ±0.7 kcal/mol)

{"isomer": "CC(C)c1cc2cccc(N(C)C)c2[nH]1", "enthalpy_above_the_lowest_of_these_kcal_per_mol": 10.1}
{"isomer": "CC(C)c1cccc2cc(N(C)C)[nH]c12", "enthalpy_above_the_lowest_of_these_kcal_per_mol": 10.4}
{"isomer": "CC(C)(C)c1cccc2cc(CN)[nH]c12", "enthalpy_above_the_lowest_of_these_kcal_per_mol": 0.0}